**Computed vibrations (isolated molecules, harmonic)**

O/N=C/c1n[nH]c(Sc2scnc2Cl)n1, C6H4ClN5OS2:

Vibrational wavenumbers, cm⁻¹: 10, 37, 60, 96, 102, 134, 158, 170, 232, 283, 292, 344, 394, 416, 434, 438, 479, 496, 520, 540, 608, 673, 681, 729, 760, 828, 852, 860, 915, 953, 994, 1014, 1044, 1056, 1169, 1214, 1259, 1273, 1322, 1364, 1397, 1413, 1444, 1494, 1520, 1532, 1694, 3154, 3232, 3627, 3839
Zero-point energy: 296 kJ/mol
Entropy at 298.15 K (vibrations below 60 cm^-1 counted as 60): 499.6 J/(mol K)
Rotational constants (GHz): 0.859, 0.220, 0.198

N#C[C@@]1(CCO)NC[C@@H]2NCCC[C@@H]2N1C(=O)O, C11H18N4O3:

Vibrational wavenumbers, cm⁻¹: 42, 66, 77, 96, 113, 117, 141, 158, 185, 215, 246, 260, 266, 300, 336, 348, 357, 388, 402, 410, 456, 488, 508, 520, 547, 556, 596, 613, 650, 701, 729, 746, 759, 787, 826, 864, 871, 886, 918, 942, 951, 955, 1003, 1036, 1051, 1056, 1081, 1094, 1129, 1132, 1156, 1169, 1188, 1190, 1198, 1222, 1240, 1249, 1265, 1285, 1292, 1308, 1334, 1348, 1359, 1368, 1380, 1383, 1393, 1400, 1414, 1431, 1454, 1457, 1470, 1487, 1492, 1498, 1505, 1512, 1521, 1535, 1782, 2286, 3021, 3034, 3035, 3044, 3053, 3063, 3072, 3077, 3086, 3090, 3096, 3102, 3120, 3160, 3525, 3565, 3803, 3856
Zero-point energy: 804 kJ/mol
Entropy at 298.15 K (vibrations below 60 cm^-1 counted as 60): 540.7 J/(mol K)
Rotational constants (GHz): 0.579, 0.364, 0.359

N#C[C@@]1(CCO)NC[C@@H]2NCCC[C@H]2N1C(=O)O, C11H18N4O3:

Vibrational wavenumbers, cm⁻¹: 39, 58, 84, 92, 121, 140, 156, 160, 210, 228, 266, 290, 299, 321, 354, 374, 386, 394, 422, 445, 472, 488, 516, 526, 546, 572, 597, 612, 664, 688, 758, 780, 799, 824, 842, 876, 883, 900, 915, 956, 972, 1010, 1034, 1040, 1059, 1062, 1107, 1118, 1125, 1139, 1160, 1163, 1169, 1177, 1206, 1226, 1246, 1250, 1268, 1286, 1295, 1321, 1322, 1355, 1371, 1379, 1382, 1384, 1390, 1392, 1413, 1425, 1460, 1471, 1484, 1487, 1491, 1498, 1508, 1511, 1517, 1521, 1774, 2272, 2938, 2947, 2999, 3016, 3046, 3054, 3063, 3071, 3092, 3098, 3099, 3102, 3126, 3131, 3522, 3534, 3711, 3794
Zero-point energy: 805 kJ/mol
Entropy at 298.15 K (vibrations below 60 cm^-1 counted as 60): 530.6 J/(mol K)
Rotational constants (GHz): 0.571, 0.369, 0.337